Computed bond lengths and angles (gas phase, atoms numbered as in the SMILES, hydrogens last):

**CN(CO)C[Si](C)(C)[C@@H]1CCN[C@H](C=O)CC1**

bond	length (Å)
C1-N2	1.450
N2-C3	1.453
C3-O4	1.395
N2-C5	1.470
C5-Si6	1.883
Si6-C7	1.872
Si6-C8	1.873
Si6-C9	1.895
C9-C10	1.538
C10-C11	1.521
C11-N12	1.469
N12-C13	1.451
C13-C14	1.511
C14=O15	1.206
C13-C16	1.553
C16-C17	1.528
C17-C9	1.543

angle	value (degrees)
C1-N2-C3	110.4
C1-N2-C5	111.4
C3-N2-C5	111.7
N2-C3-O4	111.5
N2-C5-Si6	113.4
C5-Si6-C7	111.8
C5-Si6-C8	106.6
C5-Si6-C9	112.4
C7-Si6-C8	109.2
C7-Si6-C9	109.1
C8-Si6-C9	107.6
Si6-C9-C10	116.3
Si6-C9-C17	112.2
C10-C9-C17	113.6

**N#CCC(=O)CCC(=O)C1CC1**

bond	length (Å)
N1#C2	1.156
C2-C3	1.460
C3-C4	1.526
C4=O5	1.207
C4-C6	1.513
C6-C7	1.517
C7-C8	1.511
C8=O9	1.218
C8-C10	1.479
C10-C11	1.515
C11-C12	1.484
C12-C10	1.516

angle	value (degrees)
N1-C2-C3	178.1
C2-C3-C4	112.5
C3-C4-O5	120.1
C3-C4-C6	117.6
O5-C4-C6	122.3
C4-C6-C7	110.4
C6-C7-C8	110.9
C7-C8-O9	120.9
C7-C8-C10	117.1
O9-C8-C10	122.0
C8-C10-C11	116.9
C8-C10-C12	116.5
C11-C10-C12	58.6
C10-C11-C12	60.7

**CS(=O)(=O)c1cc[nH]c(=O)c1**

bond	length (Å)
C1-S2	1.766
S2=O3	1.430
S2=O4	1.432
S2-C5	1.777
C5:C6	1.425
C6:C7	1.354
C7:N8	1.363
N8:C9	1.395
C9=O10	1.217
C9:C11	1.455
C11:C5	1.356

angle	value (degrees)
C1-S2-O3	108.2
C1-S2-O4	108.0
C1-S2-C5	102.5
O3-S2-O4	121.1
O3-S2-C5	108.3
O4-S2-C5	107.3
S2-C5-C6	118.4
S2-C5-C11	118.8
C6-C5-C11	122.8
C5-C6-C7	117.0
C6-C7-N8	120.7
C7-N8-C9	125.6
N8-C9-O10	120.7
N8-C9-C11	113.4